# Electron affinities of radicals (computed, gas phase, 298.15 K, machine-learned potential, ±3 kJ/mol)

radical: anion | electron affinity (kJ/mol)
- COC(=O)[C]1CCN([N+](=O)[O-])C1: COC(=O)[C-]1CCN([N+](=O)[O-])C1 | 205.3
- C[N]c1ncsn1: C[N-]c1ncsn1 | 209.0
- [CH2]C(=O)OC1CCCC(C(N)=O)N1: [CH2-]C(=O)OC1CCCC(C(N)=O)N1 | 209.4
- [CH2]C(=O)CC=CC(F)F: [CH2-]C(=O)CC=CC(F)F | 219.1
- CC(=O)[CH]C=CC(F)F: CC(=O)[CH-]C=CC(F)F | 230.0
- CCCC(C)c1ccc([N]C(CCOCCO)C2CCC2)nn1: CCCC(C)c1ccc([N-]C(CCOCCO)C2CCC2)nn1 | 240.2
- COC1=CC=N[N]1: COc1ccn[n-]1 | 242.4
- C#CC(OC)C(C)c1cc(C(C)[CH]S(C)(=O)=O)c(CCO)nn1: C#CC(OC)C(C)c1cc(C(C)[CH-]S(C)(=O)=O)c(CCO)nn1 | 250.0
- C#CC(OC)C(C)c1cc(C(C)CS([CH2])(=O)=O)c(CCO)nn1: C#CC(OC)C(C)c1cc(C(C)CS([CH2-])(=O)=O)c(CCO)nn1 | 258.7
- C#CC(OC)C(C)c1cc(C(C)CS(C)(=O)=O)c(CC[O])nn1: C#CC(OC)C(C)c1cc(C(C)CS(C)(=O)=O)c(CC[O-])nn1 | 286.8
- [O]c1cncnc1CC(C=Cc1ncsn1)Cc1cnns1: [O-]c1cncnc1CC(C=Cc1ncsn1)Cc1cnns1 | 317.4
- CC(=O)OC1CCCC(C([NH])=O)N1: CC(=O)OC1CCCC(C([NH-])=O)N1 | 322.1
- CC(C)(C)C[N]S(=O)(=O)c1cccc(C(N)=O)c1: CC(C)(C)C[N-]S(=O)(=O)c1cccc(C(N)=O)c1 | 334.7
- CC(C)(C)CNS(=O)(=O)c1cccc(C([NH])=O)c1: CC(C)(C)CNS(=O)(=O)c1cccc(C([NH-])=O)c1 | 336.8
- [C]#CC(OC)C(C)c1cc(C(C)CS(C)(=O)=O)c(CCO)nn1: [C-]#CC(OC)C(C)c1cc(C(C)CS(C)(=O)=O)c(CCO)nn1 | 389.2